**Conformers of O[C@H]1CC[C@]2(F)SCO[C@H]2[C@@H]1OCc1nnn[nH]1 (computed, isolated molecules, atoms numbered as in the SMILES, hydrogens last, ±0.4 kJ/mol)**

{"conformer": "1", "shape": "H19-O1-C2-C3 66°; C10-C11-O12-C13 93°; C11-O12-C13-C14 82°; O12-C13-C14-N15 -179°; O1 on C2 equatorial; F6 on C5 axial; S7 on C5 equatorial; O9 on C10 equatorial; O12 on C11 equatorial; hydrogen bond N18-H···O1 1.91 Å", "relative_energy_kj_per_mol": 0.0}
{"conformer": "2", "shape": "H19-O1-C2-C3 176°; C10-C11-O12-C13 113°; C11-O12-C13-C14 -117°; O12-C13-C14-N15 -133°; O1 on C2 equatorial; F6 on C5 axial; S7 on C5 equatorial; O9 on C10 equatorial; O12 on C11 equatorial; hydrogen bond N18-H···O9 1.91 Å", "relative_energy_kj_per_mol": 5.3}
{"conformer": "3", "shape": "H19-O1-C2-C3 180°; C10-C11-O12-C13 100°; C11-O12-C13-C14 -122°; O12-C13-C14-N15 -119°; O1 on C2 equatorial; F6 on C5 axial; S7 on C5 equatorial; O9 on C10 equatorial; O12 on C11 equatorial; hydrogen bond N18-H···O9 1.98 Å", "relative_energy_kj_per_mol": 5.7}
{"conformer": "4", "shape": "H19-O1-C2-C3 -176°; C10-C11-O12-C13 89°; C11-O12-C13-C14 -173°; O12-C13-C14-N15 -165°; O1 on C2 equatorial; F6 on C5 axial; S7 on C5 equatorial; O9 on C10 equatorial; O12 on C11 equatorial", "relative_energy_kj_per_mol": 8.8}
{"conformer": "5", "shape": "H19-O1-C2-C3 -158°; C10-C11-O12-C13 97°; C11-O12-C13-C14 80°; O12-C13-C14-N15 16°; O1 on C2 equatorial; F6 on C5 axial; S7 on C5 equatorial; O9 on C10 equatorial; O12 on C11 equatorial; hydrogen bond O1-H···N15 2.08 Å", "relative_energy_kj_per_mol": 10.2}